**Computed effects of one substituent (isolated molecules, 298.15 K, ±2 kJ/mol)**

**Bond dissociation enthalpy**

substituent	molecule	product	bond dissociation enthalpy (kJ/mol)
tert-butyl	CC(C)(C)c1ccccc1C1CC1	CC(C)(C)c1[c]cccc1C1CC1 + [H]	458
carbamoyl	NC(=O)c1ccccc1C1CC1	NC(=O)c1[c]cccc1C1CC1 + [H]	466
dimethylamino	CN(C)c1ccccc1C1CC1	CN(C)c1[c]cccc1C1CC1 + [H]	468
vinyl	C=Cc1ccccc1C1CC1	C=Cc1[c]cccc1C1CC1 + [H]	469
methoxy	COc1ccccc1C1CC1	COc1[c]cccc1C1CC1 + [H]	470
benzyl	c1ccc(Cc2ccccc2C2CC2)cc1	[c]1cccc(C2CC2)c1Cc1ccccc1 + [H]	470
H	cyclopropylbenzene (c1ccc(C2CC2)cc1)	[c]1cccc(C2CC2)c1 + [H]	470
phenyl	c1ccc(-c2ccccc2C2CC2)cc1	[c]1cccc(C2CC2)c1-c1ccccc1 + [H]	471
carboxy	O=C(O)c1ccccc1C1CC1	O=C(O)c1[c]cccc1C1CC1 + [H]	474
bromo	Brc1ccccc1C1CC1	Brc1[c]cccc1C1CC1 + [H]	476
ethynyl	C#Cc1ccccc1C1CC1	C#Cc1[c]cccc1C1CC1 + [H]	476
methylsulfonyl	CS(=O)(=O)c1ccccc1C1CC1	CS(=O)(=O)c1[c]cccc1C1CC1 + [H]	477

substituent	molecule	product	bond dissociation enthalpy (kJ/mol)
2-thienyl	CC(CCCO)OC(=O)Cc1cccs1	CC(CCCO)O[C]=O + [CH2]c1cccs1	325
chloro	CC(CCCO)OC(=O)CCl	CC(CCCO)O[C]=O + [CH2]Cl	367
trifluoromethoxy	CC(CCCO)OC(=O)COC(F)(F)F	CC(CCCO)O[C]=O + [CH2]OC(F)(F)F	373
bromo	CC(CCCO)OC(=O)CBr	CC(CCCO)O[C]=O + [CH2]Br	374
H	CC(=O)OC(C)CCCO	[CH3] + CC(CCCO)O[C]=O	390
methoxymethyl	COCCC(=O)OC(C)CCCO	[CH2]COC + CC(CCCO)O[C]=O	396

**Deprotonation enthalpy**

substituent	molecule	product	deprotonation enthalpy (kJ/mol)
carboxy	NCCNC(=O)NCC(=O)O	NCC[N-]C(=O)NCC(=O)O	1428
carbamoyl	NCCNC(=O)NCC(N)=O	NCC[N-]C(=O)NCC(N)=O	1460
mercapto	NCCNC(=O)NCS	NCC[N-]C(=O)NCS	1461
hydroxymethyl	NCCNC(=O)NCCO	NCC[N-]C(=O)NCCO	1467
phenyl	NCCNC(=O)NCc1ccccc1	NCC[N-]C(=O)NCc1ccccc1	1481
benzyl	NCCNC(=O)NCCc1ccccc1	NCC[N-]C(=O)NCCc1ccccc1	1483
amino	NCCNC(=O)NCN	NCC[N-]C(=O)NCN	1483
methoxycarbonyl	COC(=O)CNC(=O)NCCN	COC(=O)CNC(=O)[N-]CCN	1489
tert-butyl	CC(C)(C)CNC(=O)NCCN	CC(C)(C)CNC(=O)[N-]CCN	1491
methyl	CCNC(=O)NCCN	CCNC(=O)[N-]CCN	1494
isopropyl	CC(C)CNC(=O)NCCN	CC(C)CNC(=O)[N-]CCN	1495
cyclopropyl	NCCNC(=O)NCC1CC1	NCC[N-]C(=O)NCC1CC1	1498